Acidities, computed (isolated molecules, 298.15 K, ±0.6 kcal/mol)

C#CC1CC(=O)N(OC(C)=O)C1:

ion formed: atom; deprotonation enthalpy (kcal/mol)
C#CC1[CH-]C(=O)N(OC(C)=O)C1: C; 354.4
C#CC1CC(=O)N(OC([CH2-])=O)C1: C; 359.1
[C-]#CC1CC(=O)N(OC(C)=O)C1: C; 368.7

COC(=O)CC(N)CCO:

COC(=O)[CH-]C(N)CCO: C; 360.4
COC(=O)CC(N)CC[O-]: O; 368.6
COC(=O)CC([NH-])CCO: N; 374.7

CS(=O)(=O)c1cccc(OCC(F)(F)F)c1:

[CH2-]S(=O)(=O)c1cccc(OCC(F)(F)F)c1: C; 358.2

CC(=NO)c1ccc([N+](=O)[O-])cc1:

CC(=N[O-])c1ccc([N+](=O)[O-])cc1: O; 339.1